Reaction thermochemistry, computed (isolated molecules, 298.15 K, ±0.8 kcal/mol)

reaction	type	reaction enthalpy (kcal/mol)	Gibbs energy of reaction (kcal/mol)
CC(C)C1CCC(=O)C(C(C)(C)C)C1Cl + Cl (hydrogen chloride) = CC(C)C1CCC(=O)C(C(C)(C)C)C1 + ClCl (chlorine)	reverse of the chlorination of a saturated carbon	29.1	28.1
CC(C)C1CCC(O)C(C(C)(C)C)C1 = CC(C)C1CCC(=O)C(C(C)(C)C)C1 + [H][H] (hydrogen)	reverse of the hydrogenation of the C=O bond	13.9	4.7
CN=C1CCC(C(C)C)CC1C(C)C + O (water) = CC(C)C1CCC(=O)C(C(C)C)C1 + CN (methylamine)	reverse of the imine formation with methylamine	-0.4	-1.4
CC(C)C1CCC(=NO)C(C(C)C)C1 + O (water) = CC(C)C1CCC(=O)C(C(C)C)C1 + NO (hydroxylamine)	reverse of the oxime formation	10.7	9.2